## Conformers (computed, gas phase, atoms numbered as in the SMILES, hydrogens last, machine-learned potential, ±0.1 kcal/mol)

### CC(=O)Nc1csnn1

conformer,shape,relative energy (kcal/mol)
1,C1-C2-N4-C5 -179°; C2-N4-C5-C6 -1°,0.00
2,C1-C2-N4-C5 0°; C2-N4-C5-C6 0°,5.29
3,C1-C2-N4-C5 1°; C2-N4-C5-C6 179°,6.01

### CC#C[C@@H]1C(=O)NC(=O)[C@@H]1COC

conformer,shape,relative energy (kcal/mol)
1,C8-C10-C11-O12 -56°; C10-C11-O12-C13 -170°,0.00
2,C8-C10-C11-O12 -56°; C10-C11-O12-C13 -169°,0.00
3,C8-C10-C11-O12 173°; C10-C11-O12-C13 173°,0.86
4,C8-C10-C11-O12 172°; C10-C11-O12-C13 175°,0.87
5,C8-C10-C11-O12 172°; C10-C11-O12-C13 -82°,2.71

### CC#C[C@@H]1C(=O)NC(=O)[C@H]1COC

conformer,shape,relative energy (kcal/mol)
1,C8-C10-C11-O12 65°; C10-C11-O12-C13 -174°,0.00
2,C8-C10-C11-O12 64°; C10-C11-O12-C13 -177°,0.02
3,C8-C10-C11-O12 64°; C10-C11-O12-C13 -174°,0.02
4,C8-C10-C11-O12 179°; C10-C11-O12-C13 179°,1.92
5,C8-C10-C11-O12 172°; C10-C11-O12-C13 68°,2.11

### CC(=O)c1nc([Si](C)(C)C)cnc1/C=C\c1cncnn1

conformer,shape,relative energy (kcal/mol)
1,C1-C2-C4-N5 -31°; N5-C6-Si7-C8 -60°; N12-C13-C14-C15 123°; C14-C15-C16-C17 -168°,0.00
2,C1-C2-C4-N5 -10°; N5-C6-Si7-C8 59°; N12-C13-C14-C15 -36°; C14-C15-C16-C17 -36°,0.23
3,C1-C2-C4-N5 -6°; N5-C6-Si7-C8 -56°; N12-C13-C14-C15 62°; C14-C15-C16-C17 -156°,0.53
4,C1-C2-C4-N5 6°; N5-C6-Si7-C8 124°; N12-C13-C14-C15 -59°; C14-C15-C16-C17 153°,1.26